# Vibrations, computed (gas phase, harmonic)

## CCO[C@@]12CC[C@@H](P(C)C)[C@H]1OCSC2, C11H21O2PS

Frequencies (harmonic, cm-1): 45, 52, 64, 100, 105, 130, 154, 190, 196, 208, 217, 230, 256, 258, 281, 309, 331, 333, 346, 390, 413, 481, 516, 562, 637, 669, 690, 715, 720, 742, 761, 793, 823, 829, 832, 867, 879, 907, 935, 947, 962, 966, 999, 1009, 1053, 1068, 1093, 1107, 1122, 1144, 1155, 1161, 1173, 1191, 1219, 1262, 1281, 1286, 1293, 1310, 1311, 1323, 1327, 1328, 1345, 1352, 1377, 1403, 1406, 1433, 1465, 1469, 1472, 1476, 1479, 1485, 1487, 1490, 1500, 1507, 1530, 2947, 2993, 3000, 3015, 3019, 3025, 3032, 3045, 3048, 3050, 3051, 3102, 3103, 3104, 3111, 3113, 3124, 3128, 3136, 3137, 3149
Zero-point energy: 814.4 kJ/mol
Entropy at 298.15 K (vibrations below 60 cm^-1 counted as 60): 543.0 J/(mol K)
Rotational constants (GHz): 0.677, 0.390, 0.330

## CCO[C@@]12CC[C@H](P(C)C)[C@H]1OCSC2, C11H21O2PS

Frequencies (harmonic, cm-1): 32, 54, 66, 88, 114, 130, 141, 182, 186, 198, 209, 220, 253, 258, 290, 297, 314, 325, 346, 396, 404, 475, 512, 551, 609, 677, 692, 721, 729, 755, 762, 795, 826, 831, 836, 867, 879, 909, 949, 952, 961, 969, 1000, 1011, 1036, 1080, 1096, 1119, 1127, 1143, 1156, 1159, 1175, 1192, 1213, 1248, 1279, 1294, 1300, 1312, 1312, 1318, 1320, 1330, 1341, 1345, 1376, 1402, 1411, 1432, 1464, 1467, 1472, 1476, 1480, 1481, 1485, 1491, 1504, 1509, 1531, 2941, 2995, 3002, 3023, 3028, 3035, 3046, 3048, 3049, 3055, 3058, 3102, 3111, 3112, 3113, 3120, 3127, 3128, 3135, 3136, 3140
Zero-point energy: 814.3 kJ/mol
Entropy at 298.15 K (vibrations below 60 cm^-1 counted as 60): 547.3 J/(mol K)
Rotational constants (GHz): 0.704, 0.348, 0.286

## O=C(Oc1ncnc2ccncc12)n1cnnn1, C9H5N7O2

Frequencies (harmonic, cm-1): 26, 27, 60, 87, 128, 165, 173, 192, 248, 290, 348, 405, 465, 479, 506, 533, 549, 610, 635, 643, 696, 715, 747, 775, 817, 835, 857, 878, 894, 908, 937, 956, 991, 996, 1008, 1034, 1080, 1085, 1123, 1166, 1223, 1226, 1248, 1273, 1300, 1320, 1354, 1392, 1408, 1427, 1454, 1472, 1519, 1523, 1605, 1621, 1670, 1860, 3182, 3194, 3206, 3223, 3302
Zero-point energy: 401.2 kJ/mol
Entropy at 298.15 K (vibrations below 60 cm^-1 counted as 60): 483.9 J/(mol K)
Rotational constants (GHz): 1.057, 0.237, 0.206